Conformers, computed (gas phase, atoms numbered as in the SMILES, hydrogens last, from a machine-learned potential, ±0.004 eV)

C[Si](C)(C)c1cccc(F)c1C(=O)NC(=O)c1ccncc1S

| conformer | shape | relative energy (eV) |
| --- | --- | --- |
| 1 | C1-Si2-C5-C6 18°; C9-C11-C12-O13 123°; C11-C12-N14-C15 -19°; C12-N14-C15-O16 -7°; N14-C15-C17-C18 -38° | 0.000 |
| 2 | C1-Si2-C5-C6 18°; C9-C11-C12-O13 121°; C11-C12-N14-C15 -21°; C12-N14-C15-O16 -4°; N14-C15-C17-C18 -40° | 0.000 |
| 3 | C1-Si2-C5-C6 -100°; C9-C11-C12-O13 154°; C11-C12-N14-C15 -174°; C12-N14-C15-O16 176°; N14-C15-C17-C18 -87° | 0.055 |
| 4 | C1-Si2-C5-C6 -16°; C9-C11-C12-O13 -147°; C11-C12-N14-C15 180°; C12-N14-C15-O16 177°; N14-C15-C17-C18 -98° | 0.059 |
| 5 | C1-Si2-C5-C6 -100°; C9-C11-C12-O13 140°; C11-C12-N14-C15 -172°; C12-N14-C15-O16 10°; N14-C15-C17-C18 36° | 0.084 |

COc1ncc(/N=C/c2ccc(S(C)(=O)=O)nc2)[nH]1

| conformer | shape | relative energy (eV) |
| --- | --- | --- |
| 1 | C1-O2-C3-N4 0°; C5-C6-N7-C8 5°; N7-C8-C9-C10 1°; C11-C12-S13-C14 -136° | 0.000 |
| 2 | C1-O2-C3-N4 0°; C5-C6-N7-C8 7°; N7-C8-C9-C10 -179°; C11-C12-S13-C14 -132° | 0.016 |

CO[C@](O)(Cc1ccc(F)cc1)c1ccco1

| conformer | shape | relative energy (eV) |
| --- | --- | --- |
| 1 | C1-O2-C3-O4 -61°; O2-C3-O4-H21 -68°; O2-C3-C5-C6 67°; C3-C5-C6-C7 -81°; O2-C3-C13-C14 -123° | 0.000 |
| 2 | C1-O2-C3-O4 -65°; O2-C3-O4-H21 -61°; O2-C3-C5-C6 179°; C3-C5-C6-C7 -94°; O2-C3-C13-C14 -126° | 0.041 |
| 3 | C1-O2-C3-O4 -46°; O2-C3-O4-H21 -75°; O2-C3-C5-C6 70°; C3-C5-C6-C7 97°; O2-C3-C13-C14 20° | 0.075 |
| 4 | C1-O2-C3-O4 -63°; O2-C3-O4-H21 -66°; O2-C3-C5-C6 -68°; C3-C5-C6-C7 -100°; O2-C3-C13-C14 -139° | 0.079 |

F/C(=C/C1CCC1)C1CC1

| conformer | shape | relative energy (eV) |
| --- | --- | --- |
| 1 | C2-C3-C4-C5 -120°; F1-C2-C8-C9 -135° | 0.000 |
| 2 | C2-C3-C4-C5 -166°; F1-C2-C8-C9 32° | 0.037 |
| 3 | C2-C3-C4-C5 137°; F1-C2-C8-C9 -63° | 0.056 |
| 4 | C2-C3-C4-C5 -41°; F1-C2-C8-C9 137° | 0.056 |

F/C(=C\C1CCC1)C1CC1

| conformer | shape | relative energy (eV) |
| --- | --- | --- |
| 1 | C2-C3-C4-C5 -129°; F1-C2-C8-C9 -85° | 0.000 |
| 2 | C2-C3-C4-C5 131°; F1-C2-C8-C9 85° | 0.052 |
| 3 | C2-C3-C4-C5 -54°; F1-C2-C8-C9 -86° | 0.063 |
| 4 | C2-C3-C4-C5 -55°; F1-C2-C8-C9 -154° | 0.069 |

CSCC(=O)O[C@H](C)CF

| conformer | shape | relative energy (eV) |
| --- | --- | --- |
| 1 | C1-S2-C3-C4 -79°; S2-C3-C4-O5 -94°; C3-C4-O6-C7 -172°; C4-O6-C7-C8 -158°; O6-C7-C9-F10 65° | 0.000 |
| 2 | C1-S2-C3-C4 71°; S2-C3-C4-O5 -87°; C3-C4-O6-C7 -174°; C4-O6-C7-C8 -157°; O6-C7-C9-F10 -179° | 0.011 |
| 3 | C1-S2-C3-C4 71°; S2-C3-C4-O5 -86°; C3-C4-O6-C7 -175°; C4-O6-C7-C8 -84°; O6-C7-C9-F10 69° | 0.014 |
| 4 | C1-S2-C3-C4 -68°; S2-C3-C4-O5 9°; C3-C4-O6-C7 -177°; C4-O6-C7-C8 -85°; O6-C7-C9-F10 -67° | 0.052 |
| 5 | C1-S2-C3-C4 -67°; S2-C3-C4-O5 2°; C3-C4-O6-C7 -180°; C4-O6-C7-C8 -159°; O6-C7-C9-F10 66° | 0.056 |